**Conformers (calculated, gas phase, atoms numbered as in the SMILES, hydrogens last, from a machine-learned potential, ±0.4 kJ/mol)**

NN[C@@H]1CNC[C@]2(S(=O)(=O)[C@@H]3C[C@@H]4CN[C@@H]4C3)CC[C@@H]12:

conformer: shape, relative energy (kJ/mol)
1: H21-N1-N2-C3 30°; N1-N2-C3-C4 -171°; C6-C7-S8-O9 -177°; C7-S8-C11-C12 95°; N2 on C3 equatorial; S8 on C7 axial; C18 on C7 equatorial; C19 on C20 equatorial; hydrogen bond N5-H···O10 2.17 Å, 0.00
2: H21-N1-N2-C3 90°; N1-N2-C3-C4 73°; C6-C7-S8-O9 154°; C7-S8-C11-C12 -79°; N2 on C3 equatorial; S8 on C7 axial; C18 on C7 equatorial; C19 on C20 equatorial, 8.74
3: H21-N1-N2-C3 32°; N1-N2-C3-C4 -64°; C6-C7-S8-O9 53°; C7-S8-C11-C12 -166°; N2 on C3 equatorial; S8 on C7 axial; C18 on C7 equatorial; C19 on C20 equatorial; hydrogen bond N5-H···O9 2.14 Å, 9.46
4: H21-N1-N2-C3 -92°; N1-N2-C3-C4 59°; C6-C7-S8-O9 -76°; C7-S8-C11-C12 -166°; N2 on C3 equatorial; S8 on C7 axial; C18 on C7 equatorial; C19 on C20 equatorial; hydrogen bond N5-H···O10 2.12 Å, 11.27
5: H21-N1-N2-C3 86°; N1-N2-C3-C4 61°; C6-C7-S8-O9 -77°; C7-S8-C11-C12 -166°; N2 on C3 equatorial; S8 on C7 axial; C18 on C7 equatorial; C19 on C20 equatorial; hydrogen bond N5-H···O10 2.13 Å, 16.09

NN[C@@H]1CNCN[C@@H](O)C1:

1: H11-N1-N2-C3 -85°; N1-N2-C3-C4 -69°; N7-C8-O9-H22 53°; hydrogen bond O9-H···N5 2.16 Å, 0.00
2: H11-N1-N2-C3 -153°; N1-N2-C3-C4 74°; N7-C8-O9-H22 52°; hydrogen bond O9-H···N5 2.12 Å, 1.98
3: H11-N1-N2-C3 85°; N1-N2-C3-C4 -166°; N7-C8-O9-H22 52°; hydrogen bond O9-H···N5 2.15 Å, 2.39
4: H11-N1-N2-C3 -157°; N1-N2-C3-C4 -166°; N7-C8-O9-H22 53°; hydrogen bond O9-H···N5 2.18 Å, 5.24
5: H11-N1-N2-C3 158°; N1-N2-C3-C4 -73°; N7-C8-O9-H22 -42°, 5.41

NN[C@@H]1CNCSC1:

1: H9-N1-N2-C3 88°; N1-N2-C3-C4 -74°; N2 on C3 equatorial, 0.00
2: H9-N1-N2-C3 -87°; N1-N2-C3-C4 -71°; N2 on C3 equatorial, 0.49
3: H9-N1-N2-C3 90°; N1-N2-C3-C4 -174°; N2 on C3 axial, 4.96
4: H9-N1-N2-C3 82°; N1-N2-C3-C4 49°; N2 on C3 axial, 7.16
5: H9-N1-N2-C3 29°; N1-N2-C3-C4 -166°; N2 on C3 equatorial, 10.37

NN[C@@H]1CNc2[nH]cnc21:

1: H11-N1-N2-C3 -33°; N1-N2-C3-C4 172°, 0.00
2: H11-N1-N2-C3 35°; N1-N2-C3-C4 68°, 1.75
3: H11-N1-N2-C3 -80°; N1-N2-C3-C4 176°, 2.22
4: H11-N1-N2-C3 168°; N1-N2-C3-C4 -177°, 5.80
5: H11-N1-N2-C3 157°; N1-N2-C3-C4 -78°, 6.34

NN[C@@H]1CO[C@](CCO)([N+](=O)[O-])SC1:

1: H15-N1-N2-C3 146°; N1-N2-C3-C4 -176°; O5-C6-C7-C8 -55°; C6-C7-C8-O9 73°; C7-C8-O9-H25 -56°; hydrogen bond O9-H···O5 2.09 Å, 0.00
2: H15-N1-N2-C3 -29°; N1-N2-C3-C4 -76°; O5-C6-C7-C8 -59°; C6-C7-C8-O9 177°; C7-C8-O9-H25 178°; N2 on C3 equatorial; C7 on C6 equatorial; N10 on C6 axial, 10.33
3: H15-N1-N2-C3 147°; N1-N2-C3-C4 -176°; O5-C6-C7-C8 -173°; C6-C7-C8-O9 -170°; C7-C8-O9-H25 -177°, 10.77
4: H15-N1-N2-C3 148°; N1-N2-C3-C4 179°; O5-C6-C7-C8 176°; C6-C7-C8-O9 56°; C7-C8-O9-H25 59°; hydrogen bond N2-H···O12 2.23 Å, 14.80
5: H15-N1-N2-C3 88°; N1-N2-C3-C4 -168°; O5-C6-C7-C8 64°; C6-C7-C8-O9 179°; C7-C8-O9-H25 66°, 15.66

NN[C@@H]1CO[C@H](CO)C1:

1: H10-N1-N2-C3 94°; N1-N2-C3-C4 -179°; O5-C6-C7-O8 -71°; C6-C7-O8-H19 22°, 0.00
2: H10-N1-N2-C3 86°; N1-N2-C3-C4 -177°; O5-C6-C7-O8 56°; C6-C7-O8-H19 -52°, 8.31
3: H10-N1-N2-C3 156°; N1-N2-C3-C4 -177°; O5-C6-C7-O8 -57°; C6-C7-O8-H19 54°, 9.26
4: H10-N1-N2-C3 156°; N1-N2-C3-C4 -68°; O5-C6-C7-O8 -57°; C6-C7-O8-H19 52°, 9.70